Electron affinities of radicals, calculated (gas phase, 298.15 K, ±0.4 kcal/mol)

radical: anion; electron affinity (kcal/mol)
[NH]CC(F)F: [NH-]CC(F)F; 28.5